**Heats of reaction, computed (isolated molecules, 298.15 K, ±3 kJ/mol)**

reaction,type,heat of reaction (kJ/mol),ΔG (kJ/mol)
CSc1ccc(C#N)[nH]1 + chlorine (ClCl) ⇌ CSc1[nH]c(C#N)cc1Cl + hydrogen chloride (Cl),chlorination of the aromatic ring,-116,-115
CSc1ccc(C#N)[nH]1 + chlorine (ClCl) ⇌ CSc1cc(Cl)c(C#N)[nH]1 + hydrogen chloride (Cl),chlorination of the aromatic ring,-108,-107
CSc1ccc(C2CC2)[nH]1 + chlorine (ClCl) ⇌ ClCSc1ccc(C2CC2)[nH]1 + hydrogen chloride (Cl),chlorination of a saturated carbon,-119,-115
CSc1ccc(C2CC2)[nH]1 + hydrogen peroxide (OO) ⇌ CS(=O)c1ccc(C2CC2)[nH]1 + water (O),oxidation of the sulfur atom with hydrogen peroxide,-212,-204
CSc1ccc(CO)[nH]1 + hydrogen peroxide (OO) ⇌ CS(=O)c1ccc(CO)[nH]1 + water (O),oxidation of the sulfur atom with hydrogen peroxide,-210,-202
CSc1ccc(CO)[nH]1 + nitric acid (O[N+](=O)[O-]) ⇌ CSc1[nH]c(CO)cc1[N+](=O)[O-] + water (O),nitration of the aromatic ring with nitric acid,-124,-116
CSc1ccc(F)[nH]1 + nitric acid (O[N+](=O)[O-]) ⇌ CSc1cc([N+](=O)[O-])c(F)[nH]1 + water (O),nitration of the aromatic ring with nitric acid,-115,-109
CSc1ccc(F)[nH]1 + chlorine (ClCl) ⇌ Fc1ccc(SCCl)[nH]1 + hydrogen chloride (Cl),chlorination of a saturated carbon,-128,-126
CSc1ccc(N)[nH]1 + chlorine (ClCl) ⇌ CSc1cc(Cl)c(N)[nH]1 + hydrogen chloride (Cl),chlorination of the aromatic ring,-109,-108
CSc1ccc(N)[nH]1 + nitric acid (O[N+](=O)[O-]) ⇌ CSc1cc([N+](=O)[O-])c(N)[nH]1 + water (O),nitration of the aromatic ring with nitric acid,-150,-141
Cc1ccc(C(=O)O)[nH]1 + chlorine (ClCl) ⇌ O=C(O)c1ccc(CCl)[nH]1 + hydrogen chloride (Cl),chlorination of a saturated carbon,-110,-107
Cc1ccc(C(=O)O)[nH]1 + nitric acid (O[N+](=O)[O-]) ⇌ Cc1cc([N+](=O)[O-])c(C(=O)O)[nH]1 + water (O),nitration of the aromatic ring with nitric acid,-121,-112
Cc1ccc(C(N)=O)[nH]1 + chlorine (ClCl) ⇌ Cc1[nH]c(C(N)=O)cc1Cl + hydrogen chloride (Cl),chlorination of the aromatic ring,-116,-116
Cc1ccc(C(N)=O)[nH]1 + methane (C) ⇌ Cc1ccc(C)[nH]1 + formamide (NC=O),exchange of groups with methane,55,46
Cc1ccc(C2CC2)[nH]1 + nitric acid (O[N+](=O)[O-]) ⇌ Cc1cc([N+](=O)[O-])c(C2CC2)[nH]1 + water (O),nitration of the aromatic ring with nitric acid,-135,-128
Cc1ccc(C2CC2)[nH]1 + chlorine (ClCl) ⇌ Cc1[nH]c(C2CC2)cc1Cl + hydrogen chloride (Cl),chlorination of the aromatic ring,-120,-118
Cc1ccc(N)[nH]1 + nitric acid (O[N+](=O)[O-]) ⇌ Cc1cc([N+](=O)[O-])c(N)[nH]1 + water (O),nitration of the aromatic ring with nitric acid,-154,-143
Cc1ccc(N)[nH]1 + nitric acid (O[N+](=O)[O-]) ⇌ Cc1[nH]c(N)cc1[N+](=O)[O-] + water (O),nitration of the aromatic ring with nitric acid,-138,-132
Cc1ccc(O)[nH]1 + nitric acid (O[N+](=O)[O-]) ⇌ Cc1cc([N+](=O)[O-])c(O)[nH]1 + water (O),nitration of the aromatic ring with nitric acid,-165,-154
Cc1ccc(O)[nH]1 + nitric acid (O[N+](=O)[O-]) ⇌ Cc1[nH]c(O)cc1[N+](=O)[O-] + water (O),nitration of the aromatic ring with nitric acid,-136,-130
Cc1ccc(S(C)(=O)=O)[nH]1 + chlorine (ClCl) ⇌ Cc1cc(Cl)c(S(C)(=O)=O)[nH]1 + hydrogen chloride (Cl),chlorination of the aromatic ring,-110,-107
Cc1ccc(S(C)(=O)=O)[nH]1 + chlorine (ClCl) ⇌ Cc1[nH]c(S(C)(=O)=O)cc1Cl + hydrogen chloride (Cl),chlorination of the aromatic ring,-114,-113
Cc1ccc(S)[nH]1 + chlorine (ClCl) ⇌ Cc1[nH]c(S)cc1Cl + hydrogen chloride (Cl),chlorination of the aromatic ring,-117,-116
Cc1ccc(S)[nH]1 + chlorine (ClCl) ⇌ Cc1cc(Cl)c(S)[nH]1 + hydrogen chloride (Cl),chlorination of the aromatic ring,-114,-113